# Computed bonds broken and formed (isolated molecules, 298.15 K, bond dissociation enthalpies in kcal/mol, ±0.5 kcal/mol)

C=C(C)C(C)=CC + Cl (hydrogen chloride) -> C=C(C)Cl + CC=CC: ΔH 9.5 kcal/mol
  broken: C-C in C=C(C)C(C)=CC 108.8, Cl-H in Cl (hydrogen chloride) 103.0
  formed: C-Cl in C=C(C)Cl 94.0, C-H in CC=CC 108.3

O=C1CCC(c2ccccc2)CC1C1CC1 + CCl (chloromethane) -> CC1CC1 (methylcyclopropane) + O=C1CCC(c2ccccc2)CC1Cl: ΔH 0.0 kcal/mol
  broken: C-C in O=C1CCC(c2ccccc2)CC1C1CC1 89.9, C-Cl in CCl (chloromethane) 83.6
  formed: C-C in CC1CC1 (methylcyclopropane) 98.5, C-Cl in O=C1CCC(c2ccccc2)CC1Cl 75.0

CSc1cc(C)cnn1 + Cl (hydrogen chloride) -> CSc1cc(C)c(Cl)nn1 + [H][H] (hydrogen): ΔH 14.1 kcal/mol
  broken: C-H in CSc1cc(C)cnn1 108.3, Cl-H in Cl (hydrogen chloride) 103.0
  formed: C-Cl in CSc1cc(C)c(Cl)nn1 93.1, H-H in [H][H] (hydrogen) 104.1

CC(C=O)N=O + Cl (hydrogen chloride) -> CC(Cl)N=O + C=O (formaldehyde): ΔH 12.8 kcal/mol
  broken: C-C in CC(C=O)N=O 50.0, Cl-H in Cl (hydrogen chloride) 103.0
  formed: C-Cl in CC(Cl)N=O 52.1, C-H in C=O (formaldehyde) 88.1